**Computed isomers (gas phase, 298.15 K, ±1.1 kJ/mol)**

C13H17BO3

| isomer | enthalpy above the lowest of these (kJ/mol) |
| --- | --- |
| COc1ccc([C@H]2C=CCC[C@H]2B(O)O)cc1 | 4.8 |
| COc1ccc([C@H]2C=CCC[C@@H]2B(O)O)cc1 | 0.0 |

C14H19F2N3O2

| isomer | enthalpy above the lowest of these (kJ/mol) |
| --- | --- |
| COC(=O)[C@H]1CCCC[C@@H](/C=C/n2cnc(C(F)F)n2)C1 | 5.9 |
| COC(=O)[C@H]1CCCC[C@@H](/C=C\n2cnc(C(F)F)n2)C1 | 4.2 |
| COC(=O)[C@H]1CCCC[C@H](/C=C\n2cnc(C(F)F)n2)C1 | 2.1 |
| COC(=O)[C@H]1CCCC[C@H](/C=C/n2cnc(C(F)F)n2)C1 | 0.0 |

C6H9NO2S

| isomer | enthalpy above the lowest of these (kJ/mol) |
| --- | --- |
| C[S@](=O)[C@@H](CC#N)CC=O | 0.8 |
| C[S@](=O)[C@H](CC#N)CC=O | 0.0 |